**Conformers (computed, gas phase, atoms numbered as in the SMILES, hydrogens last, from a machine-learned potential, ±0.4 kJ/mol)**

CCOCCCO

conformer	shape	ΔE (kJ/mol)
1	C1-C2-O3-C4 -179°; C2-O3-C4-C5 180°; O3-C4-C5-C6 -60°; C4-C5-C6-O7 72°; C5-C6-O7-H19 -46°; hydrogen bond O7-H···O3 1.98 Å	0.0
2	C1-C2-O3-C4 -177°; C2-O3-C4-C5 81°; O3-C4-C5-C6 59°; C4-C5-C6-O7 -69°; C5-C6-O7-H19 50°; hydrogen bond O7-H···O3 2.00 Å	4.4
3	C1-C2-O3-C4 77°; C2-O3-C4-C5 176°; O3-C4-C5-C6 -58°; C4-C5-C6-O7 73°; C5-C6-O7-H19 -47°; hydrogen bond O7-H···O3 1.98 Å	5.5
4	C1-C2-O3-C4 87°; C2-O3-C4-C5 87°; O3-C4-C5-C6 58°; C4-C5-C6-O7 -69°; C5-C6-O7-H19 49°; hydrogen bond O7-H···O3 1.99 Å	10.1
5	C1-C2-O3-C4 -179°; C2-O3-C4-C5 -179°; O3-C4-C5-C6 -60°; C4-C5-C6-O7 -174°; C5-C6-O7-H19 -174°	10.3

CCOCCN

conformer	shape	ΔE (kJ/mol)
1	C1-C2-O3-C4 -180°; C2-O3-C4-C5 -177°; O3-C4-C5-N6 64°; C4-C5-N6-H16 -177°	0.0
2	C1-C2-O3-C4 178°; C2-O3-C4-C5 -178°; O3-C4-C5-N6 60°; C4-C5-N6-H16 -54°	1.0
3	C1-C2-O3-C4 73°; C2-O3-C4-C5 169°; O3-C4-C5-N6 -64°; C4-C5-N6-H16 59°	4.9
4	C1-C2-O3-C4 79°; C2-O3-C4-C5 -176°; O3-C4-C5-N6 65°; C4-C5-N6-H16 -177°	5.4
5	C1-C2-O3-C4 180°; C2-O3-C4-C5 -180°; O3-C4-C5-N6 180°; C4-C5-N6-H16 -59°	5.9

CCOCN(C)C

conformer	shape	ΔE (kJ/mol)
1	C1-C2-O3-C4 180°; C2-O3-C4-N5 -180°; O3-C4-N5-C6 64°	0.0
2	C1-C2-O3-C4 -178°; C2-O3-C4-N5 -69°; O3-C4-N5-C6 -66°	1.6
3	C1-C2-O3-C4 79°; C2-O3-C4-N5 178°; O3-C4-N5-C6 65°	5.6
4	C1-C2-O3-C4 84°; C2-O3-C4-N5 70°; O3-C4-N5-C6 66°	6.1

CCOCOC

conformer	shape	ΔE (kJ/mol)
1	C1-C2-O3-C4 -179°; C2-O3-C4-O5 -68°; O3-C4-O5-C6 -67°	0.0
2	C1-C2-O3-C4 -83°; C2-O3-C4-O5 -69°; O3-C4-O5-C6 -65°	4.4
3	C1-C2-O3-C4 -93°; C2-O3-C4-O5 71°; O3-C4-O5-C6 67°	4.5
4	C1-C2-O3-C4 174°; C2-O3-C4-O5 67°; O3-C4-O5-C6 178°	11.2
5	C1-C2-O3-C4 -180°; C2-O3-C4-O5 -178°; O3-C4-O5-C6 -67°	11.3

CCOCS(C)(=O)=O

conformer	shape	ΔE (kJ/mol)
1	C1-C2-O3-C4 180°; C2-O3-C4-S5 88°; O3-C4-S5-C6 59°	0.0
2	C1-C2-O3-C4 -79°; C2-O3-C4-S5 -89°; O3-C4-S5-C6 -58°	3.6
3	C1-C2-O3-C4 -77°; C2-O3-C4-S5 114°; O3-C4-S5-C6 55°	9.0
4	C1-C2-O3-C4 179°; C2-O3-C4-S5 170°; O3-C4-S5-C6 54°	9.6

CCOCc1ccc(C)cc1

conformer	shape	ΔE (kJ/mol)
1	C1-C2-O3-C4 178°; C2-O3-C4-C5 -70°; O3-C4-C5-C6 134°	0.0
2	C1-C2-O3-C4 -180°; C2-O3-C4-C5 -180°; O3-C4-C5-C6 34°	2.7
3	C1-C2-O3-C4 66°; C2-O3-C4-C5 62°; O3-C4-C5-C6 50°	4.9
4	C1-C2-O3-C4 -77°; C2-O3-C4-C5 -179°; O3-C4-C5-C6 144°	8.6